Tautomers, computed (gas phase, 298.15 K, machine-learned potential, ±0.03 eV)

| tautomer A | tautomer B | ΔH (A to B) (eV) | ΔG (A to B) (eV) | B at equilibrium (%) |
| --- | --- | --- | --- | --- |
| CS(=O)(=O)CC=Cc1cccc(C(N)=O)c1 | CS(=O)(=O)CC=Cc1cccc(C(=N)O)c1 | 0.550 | 0.527 | <1 |